## Calculated effects of one substituent (gas phase, 298.15 K, ±0.02 eV)

### Bond dissociation enthalpy

substituent: molecule, product, bond dissociation enthalpy (eV)
- trifluoromethyl: [N-]=[N+]=CCC(O)CC(F)(F)F, [N-]=[N+]=CCC(O)[CH]C(F)(F)F + [H], 4.451
- fluoro: [N-]=[N+]=CCC(O)CF, [N-]=[N+]=CCC(O)[CH]F + [H], 4.385
- ethyl: CCCC(O)CC=[N+]=[N-], CC[CH]C(O)CC=[N+]=[N-] + [H], 4.352
- tert-butyl: CC(C)(C)CC(O)CC=[N+]=[N-], CC(C)(C)[CH]C(O)CC=[N+]=[N-] + [H], 4.318
- hydroxymethyl: [N-]=[N+]=CCC(O)CCO, [N-]=[N+]=CCC(O)[CH]CO + [H], 4.402
- hydroxy: [N-]=[N+]=CCC(O)CO, [N-]=[N+]=CCC(O)[CH]O + [H], 4.138
- carboxy: [N-]=[N+]=CCC(O)CC(=O)O, [N-]=[N+]=CCC(O)[CH]C(=O)O + [H], 4.181
- H: CC(O)CC=[N+]=[N-], [CH2]C(O)CC=[N+]=[N-] + [H], 4.465

### Deprotonation enthalpy

substituent: molecule, product, deprotonation enthalpy (eV)
- methoxycarbonyl: COC(=O)COC(=O)CC(=O)O, COC(=O)[CH-]OC(=O)CC(=O)O, 15.297
- carboxy: O=C(O)COC(=O)CC(=O)O, O=C(O)[CH-]OC(=O)CC(=O)O, 14.961
- methylsulfonyl: CS(=O)(=O)COC(=O)CC(=O)O, CS(=O)(=O)[CH-]OC(=O)CC(=O)O, 15.251
- nitro: O=C(O)CC(=O)OC[N+](=O)[O-], O=C(O)CC(=O)O[CH-][N+](=O)[O-], 14.838
- carbamoyl: NC(=O)COC(=O)CC(=O)O, NC(=O)[CH-]OC(=O)CC(=O)O, 15.251
- acetyl: CC(=O)COC(=O)CC(=O)O, CC(=O)[CH-]OC(=O)CC(=O)O, 15.136
- cyano: N#CCOC(=O)CC(=O)O, N#C[CH-]OC(=O)CC(=O)O, 15.209

### Oxime formation with NO

substituent: molecule, product, reaction enthalpy (eV)
- cyclopropyl: COc1ccc(CC(=O)C2CC2)cc1, COc1ccc(CC(=NO)C2CC2)cc1 + O, -0.350
- fluoromethyl: COc1ccc(CC(=O)CF)cc1, COc1ccc(CC(CF)=NO)cc1 + O, -0.513
- hydroxymethyl: COc1ccc(CC(=O)CO)cc1, COc1ccc(CC(CO)=NO)cc1 + O, -0.390
- oxiranyl: COc1ccc(CC(=O)C2CO2)cc1, COc1ccc(CC(=NO)C2CO2)cc1 + O, -0.507
- vinyl: C=CC(=O)Cc1ccc(OC)cc1, C=CC(Cc1ccc(OC)cc1)=NO + O, -0.553
- carboxy: COc1ccc(CC(=O)C(=O)O)cc1, COc1ccc(CC(=NO)C(=O)O)cc1 + O, -0.596
- H: COc1ccc(CC=O)cc1, COc1ccc(CC=NO)cc1 + O, -0.570